## Bond dissociation enthalpies (computed, isolated molecules, 298.15 K, ±0.5 kcal/mol)

### CN(CN)C(=O)CO

bond: radicals formed; bond dissociation enthalpy (kcal/mol)
O-H: CN(CN)C(=O)C[O] + [H]; 108.1
N-H: CN(C[NH])C(=O)CO + [H]; 101.1
C-H: [CH2]N(CN)C(=O)CO + [H]; 93.8
C-N: C[N]CN + O=[C]CO; 93.5
C-O: [CH2]C(=O)N(C)CN + [OH]; 93.0
C-H: CN([CH]N)C(=O)CO + [H]; 92.2
C-N: [CH3] + NC[N]C(=O)CO; 89.7
C-N: C[N]C(=O)CO + [CH2]N; 86.8
C-C: CN([C]=O)CN + [CH2]O; 84.4
C-H: CN(CN)C(=O)[CH]O + [H]; 84.4
C-N: [CH2]N(C)C(=O)CO + [NH2]; 80.9

### CN(CO)C(=O)CBr

O-H: CN(C[O])C(=O)CBr + [H]; 107.2
C-H: CN([CH]O)C(=O)CBr + [H]; 95.6
C-H: CN(CO)C(=O)[CH]Br + [H]; 94.8
C-H: [CH2]N(CO)C(=O)CBr + [H]; 93.1
C-N: C[N]C(=O)CBr + [CH2]O; 91.5
C-N: C[N]CO + O=[C]CBr; 91.5
C-O: [CH2]N(C)C(=O)CBr + [OH]; 91.4
C-N: [CH3] + O=C(CBr)[N]CO; 90.4
C-C: CN([C]=O)CO + [CH2]Br; 84.1
C-Br: [CH2]C(=O)N(C)CO + [Br]; 64.7

### CN(CO)C(=O)CC#N

C-C: [CH2]C(=O)N(C)CO + [C]#N; 115.4
O-H: CN(C[O])C(=O)CC#N + [H]; 108.3
C-H: CN([CH]O)C(=O)CC#N + [H]; 96.1
C-N: C[N]CO + N#CC[C]=O; 95.3
C-H: [CH2]N(CO)C(=O)CC#N + [H]; 95.0
C-N: C[N]C(=O)CC#N + [CH2]O; 92.9
C-O: [CH2]N(C)C(=O)CC#N + [OH]; 92.6
C-H: CN(CO)C(=O)[CH]C#N + [H]; 92.2
C-N: [CH3] + N#CCC(=O)[N]CO; 92.0
C-C: CN([C]=O)CO + [CH2]C#N; 78.4

### CN(CO)C(=O)CCN

O-H: CN(C[O])C(=O)CCN + [H]; 107.1
N-H: CN(CO)C(=O)CC[NH] + [H]; 98.5
C-H: CN(CO)C(=O)[CH]CN + [H]; 96.0
C-N: C[N]CO + NCC[C]=O; 93.1
C-H: [CH2]N(CO)C(=O)CCN + [H]; 92.9
C-H: CN([CH]O)C(=O)CCN + [H]; 92.8
C-H: CN(CO)C(=O)C[CH]N + [H]; 92.6
C-N: C[N]C(=O)CCN + [CH2]O; 92.4
C-O: [CH2]N(C)C(=O)CCN + [OH]; 91.2
C-N: [CH3] + NCCC(=O)[N]CO; 90.4
C-C: CN([C]=O)CO + [CH2]CN; 89.1
C-N: [CH2]CC(=O)N(C)CO + [NH2]; 88.2
C-C: [CH2]C(=O)N(C)CO + [CH2]N; 81.0

### CN(CO)C(=O)CCl

O-H: CN(C[O])C(=O)CCl + [H]; 107.3
C-H: CN(CO)C(=O)[CH]Cl + [H]; 93.3
C-H: [CH2]N(CO)C(=O)CCl + [H]; 93.2
C-H: CN([CH]O)C(=O)CCl + [H]; 92.1
C-N: C[N]CO + O=[C]CCl; 91.9
C-N: [CH3] + O=C(CCl)[N]CO; 91.8
C-N: C[N]C(=O)CCl + [CH2]O; 91.7
C-O: [CH2]N(C)C(=O)CCl + [OH]; 91.7
C-C: CN([C]=O)CO + [CH2]Cl; 82.4
C-Cl: [CH2]C(=O)N(C)CO + [Cl]; 77.9

### CN(CO)C(=O)CN

O-H: CN(C[O])C(=O)CN + [H]; 107.8
N-H: CN(CO)C(=O)C[NH] + [H]; 100.6
C-H: [CH2]N(CO)C(=O)CN + [H]; 93.5
C-H: CN([CH]O)C(=O)CN + [H]; 93.0
C-N: C[N]CO + NC[C]=O; 92.4
C-N: C[N]C(=O)CN + [CH2]O; 92.2
C-O: [CH2]N(C)C(=O)CN + [OH]; 91.8
C-N: [CH3] + NCC(=O)[N]CO; 90.4
C-N: [CH2]C(=O)N(C)CO + [NH2]; 83.5
C-H: CN(CO)C(=O)[CH]N + [H]; 81.1
C-C: CN([C]=O)CO + [CH2]N; 80.9

### CN(CO)C(=O)CO

O-H: CN(CO)C(=O)C[O] + [H]; 107.9
O-H: CN(C[O])C(=O)CO + [H]; 107.1
C-H: CN([CH]O)C(=O)CO + [H]; 97.1
C-H: [CH2]N(CO)C(=O)CO + [H]; 96.1
C-N: C[N]CO + O=[C]CO; 95.2
C-N: C[N]C(=O)CO + [CH2]O; 92.9
C-O: [CH2]C(=O)N(C)CO + [OH]; 92.7
C-N: [CH3] + O=C(CO)[N]CO; 91.5
C-O: [CH2]N(C)C(=O)CO + [OH]; 91.3
C-C: CN([C]=O)CO + [CH2]O; 85.8
C-H: CN(CO)C(=O)[CH]O + [H]; 84.7

### CN(CO)C(=O)CS

O-H: CN(C[O])C(=O)CS + [H]; 107.6
C-H: CN([CH]O)C(=O)CS + [H]; 97.5
C-H: [CH2]N(CO)C(=O)CS + [H]; 93.8
C-N: C[N]CO + O=[C]CS; 92.8
C-O: [CH2]N(C)C(=O)CS + [OH]; 92.1
C-N: C[N]C(=O)CS + [CH2]O; 92.1
C-N: [CH3] + O=C(CS)[N]CO; 90.4
S-H: CN(CO)C(=O)C[S] + [H]; 88.0
C-H: CN(CO)C(=O)[CH]S + [H]; 84.8
C-C: CN([C]=O)CO + [CH2]S; 80.3
C-S: [CH2]C(=O)N(C)CO + [SH]; 70.9